**Tautomers, calculated (gas phase, 298.15 K, from a machine-learned potential, ±0.5 kcal/mol)**

{"tautomer_a": "N#CC(N)(C=C(O)O)C(N)=O", "tautomer_b": "N#CC(N)(CC(=O)O)C(N)=O", "delta_h_a_to_b_kcal_per_mol": -20.1, "delta_g_a_to_b_kcal_per_mol": -20.8}
{"tautomer_a": "N#CC(N)(C=C(O)O)C(=N)O", "tautomer_b": "N#CC(N)(CC(=O)O)C(N)=O", "delta_h_a_to_b_kcal_per_mol": -34.1, "delta_g_a_to_b_kcal_per_mol": -34.5}
{"tautomer_a": "N#CC(N)(CC(=O)O)C(=N)O", "tautomer_b": "N#CC(N)(CC(=O)O)C(N)=O", "delta_h_a_to_b_kcal_per_mol": -17.0, "delta_g_a_to_b_kcal_per_mol": -17.0}